Calculated proton affinities (isolated molecules, 298.15 K, from a machine-learned potential, ±0.5 kcal/mol)

**C=CCNC=CS**

ion formed      atom  proton affinity (kcal/mol)
C=CC[NH2+]C=CS  N     215.9
C=CCNC=C[SH2+]  S     199.4

**COCC(N)=O**

ion formed     atom  proton affinity (kcal/mol)
COCC(N)=[OH+]  O     210.0

**CC1CNCN1P(C)C**

ion formed          atom  proton affinity (kcal/mol)
CC1CNCN1[PH+](C)C   P     234.8
CC1CNC[NH+]1P(C)C   N     230.1
CC1C[NH2+]CN1P(C)C  N     226.5

**COP(=O)(O)OCC#N**

ion formed            atom  proton affinity (kcal/mol)
COP(O)(=[OH+])OCC#N   O     202.9
COP(=O)(O)OCC#[NH+]   N     188.8
C[OH+]P(=O)(O)OCC#N   O     177.9
COP(=O)([OH2+])OCC#N  O     172.9
COP(=O)(O)[OH+]CC#N   O     169.5

**CCC1COOO1**

ion formed     atom  proton affinity (kcal/mol)
CCC1CO[OH+]O1  O     168.6

**CCC=CC(=O)CN**

ion formed         atom  proton affinity (kcal/mol)
CCC=CC(=O)C[NH3+]  N     222.3
CCC=CC(=[OH+])CN   O     218.6

**CC(C)(C)c1cnon1**

ion formed           atom  proton affinity (kcal/mol)
CC(C)(C)c1cno[nH+]1  N     197.3
CC(C)(C)c1c[nH+]on1  N     193.4

**COC(=O)CCF**

ion formed      atom  proton affinity (kcal/mol)
COC(=[OH+])CCF  O     199.3
C[OH+]C(=O)CCF  O     181.6

**C=CC(=O)CCCO**

ion formed        atom  proton affinity (kcal/mol)
C=CC(=[OH+])CCCO  O     216.3

**C#Cn1ccc(OC)n1**

ion formed          atom  proton affinity (kcal/mol)
C#Cn1ccc(OC)[nH+]1  N     214.5
C#Cn1ccc([OH+]C)n1  O     180.9

**C#Cc1nc(N)c[nH]1**

ion formed             atom  proton affinity (kcal/mol)
C#Cc1[nH]cc(N)[nH+]1   N     227.4
C#Cc1nc([NH3+])c[nH]1  N     211.9